Isomers of C7H17ClOSSi, calculated (gas phase, 298.15 K, from a machine-learned potential, ±0.009 eV):

isomer: enthalpy above the lowest of these (eV)
- C[S@](=O)[C@@H](Cl)CC[Si](C)(C)C: 0.029
- C[S@](=O)[C@H](Cl)CC[Si](C)(C)C: 0.000